**Conformers (computed, isolated molecules, atoms numbered as in the SMILES, hydrogens last, from a machine-learned potential, ±0.4 kJ/mol)**

CS(=O)(=O)[C@H](N[C@H]1CN[C@@H]2SCCCC[C@H]2C1)c1cccnn1:

conformer	shape	ΔE (kJ/mol)
1	C1-S2-C5-N6 64°; S2-C5-N6-C7 178°; C5-N6-C7-C8 -180°; S2-C5-C18-C19 -85°; N6 on C7 equatorial; S11 on C10 equatorial; C15 on C16 equatorial	0.0
2	C1-S2-C5-N6 -57°; S2-C5-N6-C7 162°; C5-N6-C7-C8 162°; S2-C5-C18-C19 -70°; N6 on C7 equatorial; S11 on C10 equatorial; C15 on C16 equatorial	2.0
3	C1-S2-C5-N6 50°; S2-C5-N6-C7 55°; C5-N6-C7-C8 59°; S2-C5-C18-C19 -87°; N6 on C7 equatorial; S11 on C10 equatorial; C15 on C16 equatorial	3.9
4	C1-S2-C5-N6 66°; S2-C5-N6-C7 160°; C5-N6-C7-C8 80°; S2-C5-C18-C19 -97°; N6 on C7 equatorial; S11 on C10 equatorial; C15 on C16 equatorial; hydrogen bond N6-H···O4 2.29 Å	4.3
5	C1-S2-C5-N6 -65°; S2-C5-N6-C7 171°; C5-N6-C7-C8 86°; S2-C5-C18-C19 53°; N6 on C7 equatorial; S11 on C10 equatorial; C15 on C16 equatorial	9.0

CS(=O)(=O)[C@H](N[C@H]1CN[C@@H]2SCCCC[C@@H]2C1)c1cccnn1:

conformer	shape	ΔE (kJ/mol)
1	C1-S2-C5-N6 55°; S2-C5-N6-C7 122°; C5-N6-C7-C8 167°; S2-C5-C18-C19 -72°; N6 on C7 axial; S11 on C10 axial; C15 on C16 equatorial; hydrogen bond N6-H···N23 2.11 Å	0.0
2	C1-S2-C5-N6 174°; S2-C5-N6-C7 70°; C5-N6-C7-C8 56°; S2-C5-C18-C19 76°; N6 on C7 axial; S11 on C10 axial; C15 on C16 equatorial	10.3
3	C1-S2-C5-N6 73°; S2-C5-N6-C7 -69°; C5-N6-C7-C8 112°; S2-C5-C18-C19 -124°; N6 on C7 axial; S11 on C10 axial; C15 on C16 equatorial	12.0
4	C1-S2-C5-N6 -64°; S2-C5-N6-C7 78°; C5-N6-C7-C8 38°; S2-C5-C18-C19 -77°; N6 on C7 axial; S11 on C10 axial; C15 on C16 equatorial	21.0
5	C1-S2-C5-N6 -164°; S2-C5-N6-C7 151°; C5-N6-C7-C8 -65°; S2-C5-C18-C19 79°; hydrogen bond N6-H···O3 2.26 Å	24.2

CS(=O)(=O)[C@H](NO)[C@H](c1ccc2nc[nH]c2c1)c1ccccc1N:

conformer	shape	ΔE (kJ/mol)
1	C1-S2-C5-N6 84°; S2-C5-N6-O7 -75°; C5-N6-O7-H30 -111°; S2-C5-C8-C9 -64°; C5-C8-C9-C10 123°; hydrogen bond N6-H···O4 2.22 Å	0.0
2	C1-S2-C5-N6 -151°; S2-C5-N6-O7 94°; C5-N6-O7-H30 126°; S2-C5-C8-C9 -57°; C5-C8-C9-C10 -74°	4.4
3	C1-S2-C5-N6 -150°; S2-C5-N6-O7 -59°; C5-N6-O7-H30 -105°; S2-C5-C8-C9 -156°; C5-C8-C9-C10 166°	7.6
4	C1-S2-C5-N6 -149°; S2-C5-N6-O7 -59°; C5-N6-O7-H30 -107°; S2-C5-C8-C9 -154°; C5-C8-C9-C10 -12°	9.0
5	C1-S2-C5-N6 -11°; S2-C5-N6-O7 -61°; C5-N6-O7-H30 -110°; S2-C5-C8-C9 -69°; C5-C8-C9-C10 -8°	9.4

CS(=O)(=O)[C@H](NO)[C@@H](c1ccc2nc[nH]c2c1)c1ccccc1N:

conformer	shape	ΔE (kJ/mol)
1	C1-S2-C5-N6 -147°; S2-C5-N6-O7 -72°; C5-N6-O7-H30 -116°; S2-C5-C8-C9 171°; C5-C8-C9-C10 32°; hydrogen bond N6-H···O3 2.24 Å; hydrogen bond N24-H···O4 2.08 Å	0.0
2	C1-S2-C5-N6 -37°; S2-C5-N6-O7 100°; C5-N6-O7-H30 -136°; S2-C5-C8-C9 177°; C5-C8-C9-C10 -155°; hydrogen bond N24-H···O4 2.07 Å	10.2
3	C1-S2-C5-N6 -61°; S2-C5-N6-O7 164°; C5-N6-O7-H30 -131°; S2-C5-C8-C9 95°; C5-C8-C9-C10 89°	10.4
4	C1-S2-C5-N6 -52°; S2-C5-N6-O7 76°; C5-N6-O7-H30 123°; S2-C5-C8-C9 178°; C5-C8-C9-C10 33°; hydrogen bond N24-H···O4 2.12 Å	13.3
5	C1-S2-C5-N6 -53°; S2-C5-N6-O7 -85°; C5-N6-O7-H30 83°; S2-C5-C8-C9 175°; C5-C8-C9-C10 -139°; hydrogen bond O7-H···O3 2.24 Å; hydrogen bond N24-H···O3 2.23 Å	15.4

CS(=O)(=O)[C@](O)([C@H]1CC[C@H](F)N1)[C@H](Cl)C(=O)Nc1nnns1:

conformer	shape	ΔE (kJ/mol)
1	C1-S2-C5-O6 35°; S2-C5-O6-H26 89°; S2-C5-C7-C8 171°; S2-C5-C13-Cl14 58°; C5-C13-C15-O16 -51°; hydrogen bond O6-H···O16 1.73 Å; hydrogen bond N12-H···O4 2.23 Å	0.0
2	C1-S2-C5-O6 27°; S2-C5-O6-H26 86°; S2-C5-C7-C8 62°; S2-C5-C13-Cl14 62°; C5-C13-C15-O16 -49°; hydrogen bond O6-H···O16 1.75 Å	0.4
3	C1-S2-C5-O6 87°; S2-C5-O6-H26 33°; S2-C5-C7-C8 -55°; S2-C5-C13-Cl14 -66°; C5-C13-C15-O16 -114°; hydrogen bond O6-H···O3 2.04 Å	1.5
4	C1-S2-C5-O6 -36°; S2-C5-O6-H26 162°; S2-C5-C7-C8 96°; S2-C5-C13-Cl14 -59°; C5-C13-C15-O16 38°; hydrogen bond O6-H···O16 1.86 Å	5.2
5	C1-S2-C5-O6 26°; S2-C5-O6-H26 87°; S2-C5-C7-C8 73°; S2-C5-C13-Cl14 64°; C5-C13-C15-O16 -49°; hydrogen bond O6-H···O16 1.77 Å	7.0

CS(=O)(=O)[C@](O)([C@H]1CC[C@@H](F)N1)[C@H](Cl)C(=O)Nc1nnns1:

conformer	shape	ΔE (kJ/mol)
1	C1-S2-C5-O6 25°; S2-C5-O6-H26 86°; S2-C5-C7-C8 77°; S2-C5-C13-Cl14 65°; C5-C13-C15-O16 -50°; hydrogen bond O6-H···O16 1.80 Å	0.0
2	C1-S2-C5-O6 84°; S2-C5-O6-H26 33°; S2-C5-C7-C8 -58°; S2-C5-C13-Cl14 -66°; C5-C13-C15-O16 -117°; hydrogen bond O6-H···O3 2.05 Å; hydrogen bond N17-H···O6 2.26 Å	6.4
3	C1-S2-C5-O6 53°; S2-C5-O6-H26 55°; S2-C5-C7-C8 -59°; S2-C5-C13-Cl14 179°; C5-C13-C15-O16 84°	15.8
4	C1-S2-C5-O6 45°; S2-C5-O6-H26 83°; S2-C5-C7-C8 155°; S2-C5-C13-Cl14 -83°; C5-C13-C15-O16 52°	19.5